**Acidities, calculated (isolated molecules, 298.15 K, from a machine-learned potential, ±1.9 kJ/mol)**

CS(=O)(=O)CN=C=O

ion formed,atom,deprotonation enthalpy (kJ/mol)
CS(=O)(=O)[CH-]N=C=O,C,1482.1
[CH2-]S(=O)(=O)CN=C=O,C,1489.9

CS(=O)CN=C=O

ion formed,atom,deprotonation enthalpy (kJ/mol)
CS(=O)[CH-]N=C=O,C,1512.9
[CH2-]S(=O)CN=C=O,C,1519.0